Calculated bond dissociation enthalpy by substituent (isolated molecules, 298.15 K, machine-learned potential, ±0.5 kcal/mol)

substituent      molecule                     product                              bond dissociation enthalpy (kcal/mol)
vinyl            C=CCC(C)S(C)(=O)=O           [CH2]C=C + C[CH]S(C)(=O)=O           75.3
ethynyl          C#CCC(C)S(C)(=O)=O           C#C[CH2] + C[CH]S(C)(=O)=O           78.5
phenyl           CC(Cc1ccccc1)S(C)(=O)=O      C[CH]S(C)(=O)=O + [CH2]c1ccccc1      78.6
methylthio       CSCC(C)S(C)(=O)=O            [CH2]SC + C[CH]S(C)(=O)=O            82.0
cyano            CC(CC#N)S(C)(=O)=O           C[CH]S(C)(=O)=O + [CH2]C#N           82.1
dimethylamino    CC(CN(C)C)S(C)(=O)=O         C[CH]S(C)(=O)=O + [CH2]N(C)C         82.3
mercapto         CC(CS)S(C)(=O)=O             C[CH]S(C)(=O)=O + [CH2]S             83.1
amino            CC(CN)S(C)(=O)=O             C[CH]S(C)(=O)=O + [CH2]N             83.2
formyl           CC(CC=O)S(C)(=O)=O           C[CH]S(C)(=O)=O + [CH2]C=O           83.4
acetyl           CC(=O)CC(C)S(C)(=O)=O        [CH2]C(C)=O + C[CH]S(C)(=O)=O        85.3
acetamido        CC(=O)NCC(C)S(C)(=O)=O       [CH2]NC(C)=O + C[CH]S(C)(=O)=O       85.8
carboxy          CC(CC(=O)O)S(C)(=O)=O        C[CH]S(C)(=O)=O + [CH2]C(=O)O        86.3
methoxycarbonyl  COC(=O)CC(C)S(C)(=O)=O       [CH2]C(=O)OC + C[CH]S(C)(=O)=O       86.5
cyclopropyl      CC(CC1CC1)S(C)(=O)=O         C[CH]S(C)(=O)=O + [CH2]C1CC1         87.0
chloro           CC(CCl)S(C)(=O)=O            C[CH]S(C)(=O)=O + [CH2]Cl            87.3
methoxy          COCC(C)S(C)(=O)=O            [CH2]OC + C[CH]S(C)(=O)=O            87.6
carbamoyl        CC(CC(N)=O)S(C)(=O)=O        C[CH]S(C)(=O)=O + [CH2]C(N)=O        87.7
tert-butyl       CC(CC(C)(C)C)S(C)(=O)=O      C[CH]S(C)(=O)=O + [CH2]C(C)(C)C      88.5
nitro            CC(C[N+](=O)[O-])S(C)(=O)=O  C[CH]S(C)(=O)=O + [CH2][N+](=O)[O-]  88.5
hydroxy          CC(CO)S(C)(=O)=O             C[CH]S(C)(=O)=O + [CH2]O             88.6
bromo            CC(CBr)S(C)(=O)=O            C[CH]S(C)(=O)=O + [CH2]Br            88.6
methyl           CCC(C)S(C)(=O)=O             [CH2]C + C[CH]S(C)(=O)=O             88.8
ethyl            CCCC(C)S(C)(=O)=O            [CH2]CC + C[CH]S(C)(=O)=O            89.3
isopropyl        CC(C)CC(C)S(C)(=O)=O         [CH2]C(C)C + C[CH]S(C)(=O)=O         89.4
acetoxy          CC(=O)OCC(C)S(C)(=O)=O       [CH2]OC(C)=O + C[CH]S(C)(=O)=O       89.6
H                CC(C)S(C)(=O)=O              [CH3] + C[CH]S(C)(=O)=O              90.4
aminomethyl      CC(CCN)S(C)(=O)=O            C[CH]S(C)(=O)=O + [CH2]CN            90.6
trifluoromethyl  CC(CC(F)(F)F)S(C)(=O)=O      C[CH]S(C)(=O)=O + [CH2]C(F)(F)F      90.8
benzyl           CC(CCc1ccccc1)S(C)(=O)=O     C[CH]S(C)(=O)=O + [CH2]Cc1ccccc1     90.9
fluoro           CC(CF)S(C)(=O)=O             C[CH]S(C)(=O)=O + [CH2]F             91.5
hydroxymethyl    CC(CCO)S(C)(=O)=O            C[CH]S(C)(=O)=O + [CH2]CO            91.8
methylsulfonyl   CC(CS(C)(=O)=O)S(C)(=O)=O    C[CH]S(C)(=O)=O + [CH2]S(C)(=O)=O    92.0